Conformers (computed, isolated molecules, atoms numbered as in the SMILES, hydrogens last, ±0.1 kcal/mol):

C[C@@H](N[C@H]1CCCC[C@@H]1C(=O)c1sncc1CCO)[C@@]1(O)CO1

conformer: shape | relative energy (kcal/mol)
- 1: C1-C2-N3-C4 -162°; C2-N3-C4-C5 55°; C8-C9-C10-O11 136°; C9-C10-C12-S13 82°; C15-C16-C17-C18 104°; hydrogen bond O19-H···O11 1.92 Å; hydrogen bond O21-H···O19 1.87 Å | 0.00
- 2: C1-C2-N3-C4 -155°; C2-N3-C4-C5 60°; C8-C9-C10-O11 -31°; C9-C10-C12-S13 -168°; C15-C16-C17-C18 100°; N3 on C4 axial; C10 on C9 axial; hydrogen bond O19-H···N3 2.10 Å | 0.73
- 3: C1-C2-N3-C4 -53°; C2-N3-C4-C5 -33°; C8-C9-C10-O11 -57°; C9-C10-C12-S13 -20°; C15-C16-C17-C18 95°; hydrogen bond O19-H···O21 2.03 Å; hydrogen bond O21-H···N3 2.20 Å | 1.27
- 4: C1-C2-N3-C4 65°; C2-N3-C4-C5 125°; C8-C9-C10-O11 -109°; C9-C10-C12-S13 18°; C15-C16-C17-C18 94°; N3 on C4 axial; C10 on C9 axial | 2.62
- 5: C1-C2-N3-C4 -147°; C2-N3-C4-C5 75°; C8-C9-C10-O11 -87°; C9-C10-C12-S13 7°; C15-C16-C17-C18 97° | 3.24

C[C@@H](N[C@H]1CCCC[C@@H]1C(=O)c1sncc1CCO)[C@]1(O)CO1

- 1: C1-C2-N3-C4 176°; C2-N3-C4-C5 69°; C8-C9-C10-O11 -16°; C9-C10-C12-S13 -33°; C15-C16-C17-C18 75°; N3 on C4 axial; C10 on C9 axial | 0.00
- 2: C1-C2-N3-C4 -175°; C2-N3-C4-C5 61°; C8-C9-C10-O11 -104°; C9-C10-C12-S13 18°; C15-C16-C17-C18 -103°; N3 on C4 axial; C10 on C9 axial | 2.18
- 3: C1-C2-N3-C4 177°; C2-N3-C4-C5 68°; C8-C9-C10-O11 -103°; C9-C10-C12-S13 13°; C15-C16-C17-C18 66°; N3 on C4 axial; C10 on C9 axial | 3.03
- 4: C1-C2-N3-C4 176°; C2-N3-C4-C5 69°; C8-C9-C10-O11 -113°; C9-C10-C12-S13 -159°; C15-C16-C17-C18 2°; N3 on C4 axial; C10 on C9 axial | 3.60
- 5: C1-C2-N3-C4 -149°; C2-N3-C4-C5 77°; C8-C9-C10-O11 118°; C9-C10-C12-S13 16°; C15-C16-C17-C18 96° | 4.06

C[C@@H](N[C@@H]1CCCN[C@@H]1F)c1ncnc(N)n1

- 1: C1-C2-N3-C4 -161°; C2-N3-C4-C5 -66°; C1-C2-C11-N12 -74°; N14-C15-N16-H33 -177° | 0.00
- 2: C1-C2-N3-C4 67°; C2-N3-C4-C5 -126°; C1-C2-C11-N12 -34°; N14-C15-N16-H33 -12°; N3 on C4 axial; F10 on C9 equatorial | 0.13
- 3: C1-C2-N3-C4 179°; C2-N3-C4-C5 -177°; C1-C2-C11-N12 -69°; N14-C15-N16-H33 8° | 0.31
- 4: C1-C2-N3-C4 -65°; C2-N3-C4-C5 -55°; C1-C2-C11-N12 -174°; N14-C15-N16-H33 173°; N3 on C4 equatorial; F10 on C9 axial | 0.40
- 5: C1-C2-N3-C4 -179°; C2-N3-C4-C5 -177°; C1-C2-C11-N12 99°; N14-C15-N16-H33 5° | 0.68

C[C@@H](N[C@H]1CCCN[C@@H]1F)c1ncnc(N)n1

- 1: C1-C2-N3-C4 -178°; C2-N3-C4-C5 54°; C1-C2-C11-N12 122°; N14-C15-N16-H33 172°; N3 on C4 axial; F10 on C9 axial | 0.00
- 2: C1-C2-N3-C4 73°; C2-N3-C4-C5 92°; C1-C2-C11-N12 155°; N14-C15-N16-H33 -1°; N3 on C4 axial; F10 on C9 axial | 0.85
- 3: C1-C2-N3-C4 -56°; C2-N3-C4-C5 91°; C1-C2-C11-N12 85°; N14-C15-N16-H33 169°; N3 on C4 axial; F10 on C9 axial | 1.32
- 4: C1-C2-N3-C4 -142°; C2-N3-C4-C5 -179°; C1-C2-C11-N12 -56°; N14-C15-N16-H33 169°; N3 on C4 axial; F10 on C9 axial | 2.43
- 5: C1-C2-N3-C4 -173°; C2-N3-C4-C5 60°; C1-C2-C11-N12 126°; N14-C15-N16-H33 11° | 5.14

C[C@@H](N/C=N/O)c1c[nH]nn1

- 1: C1-C2-N3-C4 -166°; C2-N3-C4-N5 14°; C4-N5-O6-H18 -178°; C1-C2-C7-C8 137° | 0.00
- 2: C1-C2-N3-C4 -70°; C2-N3-C4-N5 -11°; C4-N5-O6-H18 -178°; C1-C2-C7-C8 105° | 0.55
- 3: C1-C2-N3-C4 -167°; C2-N3-C4-N5 -140°; C4-N5-O6-H18 179°; C1-C2-C7-C8 -128° | 1.26

C[C@@](NCC#N)(Oc1cn[nH]n1)Oc1cn[nH]c1C(F)(F)F

- 1: C1-C2-N3-C4 171°; C2-N3-C4-C5 168°; C1-C2-O7-C8 54°; C2-O7-C8-C9 71°; C1-C2-O13-C14 54° | 0.00
- 2: C1-C2-N3-C4 62°; C2-N3-C4-C5 -90°; C1-C2-O7-C8 173°; C2-O7-C8-C9 -112°; C1-C2-O13-C14 52° | 0.50
- 3: C1-C2-N3-C4 59°; C2-N3-C4-C5 -89°; C1-C2-O7-C8 175°; C2-O7-C8-C9 -113°; C1-C2-O13-C14 62° | 0.94
- 4: C1-C2-N3-C4 63°; C2-N3-C4-C5 -78°; C1-C2-O7-C8 49°; C2-O7-C8-C9 65°; C1-C2-O13-C14 -175° | 1.29
- 5: C1-C2-N3-C4 171°; C2-N3-C4-C5 170°; C1-C2-O7-C8 68°; C2-O7-C8-C9 170°; C1-C2-O13-C14 31° | 1.77